## Bond dissociation enthalpies, calculated (gas phase, 298.15 K, ±2 kJ/mol)

### CC(=O)ON1CCN=N1

bond: radicals formed | bond dissociation enthalpy (kJ/mol)
C-C: [CH3] (methyl radical) + O=[C]ON1CCN=N1 | 393.1
C-O: C[C]=O (acetyl radical) + [O]N1CCN=N1 | 269.7
N-O: CC([O])=O + C1CN=N[N]1 | 193.6
C-H: [CH2]C(=O)ON1CCN=N1 + [H] (hydrogen atom) | 412.2
C-H: CC(=O)ON1[CH]CN=N1 + [H] (hydrogen atom) | 398.8
C-H: CC(=O)ON1C[CH]N=N1 + [H] (hydrogen atom) | 354.7

### C=CC(Cl)NC=CCO

C-C: [CH]=C (vinyl radical) + OCC=CN[CH]Cl | 400.7
C-Cl: C=C[CH]NC=CCO + [Cl] (chlorine atom) | 277.4
C-N: C=C[CH]Cl + [NH]C=CCO | 247.2
C-N: C=CC([NH])Cl + [CH]=CCO | 430.8
C-C: [CH]=CNC(Cl)C=C + [CH2]O | 419.3
C-O: [CH2]C=CNC(Cl)C=C + [OH] (hydroxyl radical) | 326.0
C-H: [CH]=CC(Cl)NC=CCO + [H] (hydrogen atom) | 467.0
C-H: C=[C]C(Cl)NC=CCO + [H] (hydrogen atom) | 453.4
C-H: C=C[C](Cl)NC=CCO + [H] (hydrogen atom) | 337.1
N-H: C=CC(Cl)[N]C=CCO + [H] (hydrogen atom) | 369.7
C-H: C=CC(Cl)N[C]=CCO + [H] (hydrogen atom) | 455.6
C-H: C=CC(Cl)NC=[C]CO + [H] (hydrogen atom) | 465.9
C-H: C=CC(Cl)NC=C[CH]O + [H] (hydrogen atom) | 346.9
O-H: C=CC(Cl)NC=CC[O] + [H] (hydrogen atom) | 432.9

### NC(=O)c1ccncc1CO

C-N: [NH2] (amino radical) + O=[C]c1ccncc1CO | 423.3
C-C: N[C]=O + OCc1[c]ccnc1 | 426.1
C-C: NC(=O)c1[c]cncc1 + [CH2]O | 419.4
C-O: [CH2]c1cnccc1C(N)=O + [OH] (hydroxyl radical) | 354.5
N-H: [NH]C(=O)c1ccncc1CO + [H] (hydrogen atom) | 472.9
C-H: NC(=O)c1[c]cncc1CO + [H] (hydrogen atom) | 467.8
C-H: NC(=O)c1c[c]ncc1CO + [H] (hydrogen atom) | 450.4
C-H: NC(=O)c1ccn[c]c1CO + [H] (hydrogen atom) | 449.5
C-H: NC(=O)c1ccncc1[CH]O + [H] (hydrogen atom) | 329.4
O-H: NC(=O)c1ccncc1C[O] + [H] (hydrogen atom) | 452.6

### CC(=O)Nc1cc(C2CC2)[nH]n1

C-C: [CH3] (methyl radical) + O=[C]Nc1cc(C2CC2)[nH]n1 | 370.8
C-N: C[C]=O (acetyl radical) + [NH]c1cc(C2CC2)[nH]n1 | 353.5
C-N: CC([NH])=O + [c]1cc(C2CC2)[nH]n1 | 488.2
C-C: CC(=O)Nc1c[c][nH]n1 + [CH]1CC1 | 503.6
C-H: [CH2]C(=O)Nc1cc(C2CC2)[nH]n1 + [H] (hydrogen atom) | 409.6
N-H: CC(=O)[N]c1cc(C2CC2)[nH]n1 + [H] (hydrogen atom) | 411.7
C-H: CC(=O)Nc1[c]c(C2CC2)[nH]n1 + [H] (hydrogen atom) | 508.5
C-H: CC(=O)Nc1cc([C]2CC2)[nH]n1 + [H] (hydrogen atom) | 410.7
C-H: CC(=O)Nc1cc(C2[CH]C2)[nH]n1 + [H] (hydrogen atom) | 453.9
N-H: CC(=O)NC1=N[N]C(C2CC2)=C1 + [H] (hydrogen atom) | 392.8

### O=C1CCC(Oc2ccccc2)N1

C-O: O=C1CC[CH]N1 + [O]c1ccccc1 (phenoxy radical) | 276.6
C-O: [O]C1CCC(=O)N1 + [c]1ccccc1 (phenyl radical) | 428.4
C-H: O=C1[CH]CC(Oc2ccccc2)N1 + [H] (hydrogen atom) | 401.4
C-H: O=C1C[CH]C(Oc2ccccc2)N1 + [H] (hydrogen atom) | 419.8
C-H: O=C1CC[C](Oc2ccccc2)N1 + [H] (hydrogen atom) | 398.7
C-H: O=C1CCC(Oc2[c]cccc2)N1 + [H] (hydrogen atom) | 466.6
C-H: O=C1CCC(Oc2c[c]ccc2)N1 + [H] (hydrogen atom) | 471.2
C-H: O=C1CCC(Oc2cc[c]cc2)N1 + [H] (hydrogen atom) | 476.3
N-H: O=C1CCC(Oc2ccccc2)[N]1 + [H] (hydrogen atom) | 468.0

### CC(=O)Nc1cc(C(C)=O)cc(C#N)n1

C-C: [CH3] (methyl radical) + CC(=O)c1cc(C#N)nc(N[C]=O)c1 | 376.7
C-N: C[C]=O (acetyl radical) + CC(=O)c1cc([NH])nc(C#N)c1 | 374.5
C-N: CC([NH])=O + CC(=O)c1c[c]nc(C#N)c1 | 472.4
C-C: CC(=O)Nc1c[c]cc(C#N)n1 + C[C]=O (acetyl radical) | 405.2
C-C: CC(=O)Nc1cc([C]=O)cc(C#N)n1 + [CH3] (methyl radical) | 366.7
C-C: CC(=O)Nc1cc(C(C)=O)c[c]n1 + [C]#N | 529.4
C-H: [CH2]C(=O)Nc1cc(C(C)=O)cc(C#N)n1 + [H] (hydrogen atom) | 410.0
N-H: CC(=O)[N]c1cc(C(C)=O)cc(C#N)n1 + [H] (hydrogen atom) | 448.8
C-H: CC(=O)Nc1[c]c(C(C)=O)cc(C#N)n1 + [H] (hydrogen atom) | 474.0
C-H: [CH2]C(=O)c1cc(C#N)nc(NC(C)=O)c1 + [H] (hydrogen atom) | 402.7
C-H: CC(=O)Nc1cc(C(C)=O)[c]c(C#N)n1 + [H] (hydrogen atom) | 486.2

### COCC(N)CC(F)(F)F

C-O: [CH3] (methyl radical) + NC(C[O])CC(F)(F)F | 352.6
C-O: C[O] (methoxy radical) + [CH2]C(N)CC(F)(F)F | 365.8
C-C: [CH2]OC + N[CH]CC(F)(F)F | 334.5
C-N: COC[CH]CC(F)(F)F + [NH2] (amino radical) | 365.7
C-C: COC[CH]N + [CH2]C(F)(F)F | 359.6
C-C: [CH2]C(N)COC + F[C](F)F | 423.5
C-F: COCC(N)C[C](F)F + [F] (fluorine atom) | 534.2
C-H: [CH2]OCC(N)CC(F)(F)F + [H] (hydrogen atom) | 405.3
C-H: CO[CH]C(N)CC(F)(F)F + [H] (hydrogen atom) | 402.6
C-H: COC[C](N)CC(F)(F)F + [H] (hydrogen atom) | 381.9
N-H: COCC([NH])CC(F)(F)F + [H] (hydrogen atom) | 425.8
C-H: COCC(N)[CH]C(F)(F)F + [H] (hydrogen atom) | 426.1

### O=C(NCCl)NCCl

C-N: O=[C]NCCl + [NH]CCl | 402.2
C-N: [NH]C(=O)NCCl + [CH2]Cl | 383.1
C-Cl: [CH2]NC(=O)NCCl + [Cl] (chlorine atom) | 332.6
N-H: O=C([N]CCl)NCCl + [H] (hydrogen atom) | 445.7
C-H: O=C(N[CH]Cl)NCCl + [H] (hydrogen atom) | 402.0